Calculated effects of one substituent (gas phase, 298.15 K, from a machine-learned potential, ±0.02 eV)

Bond dissociation enthalpy

substituent,molecule,product,bond dissociation enthalpy (eV)
2-oxopropyl,CC(=O)CCNOC(C)=O,CC(=O)CCN[O] + C[C]=O,2.933
dimethylphosphino,CC(=O)ONCP(C)C,C[C]=O + CP(C)CN[O],2.960
tert-butyl,CC(=O)ONCC(C)(C)C,C[C]=O + CC(C)(C)CN[O],2.962
silyl,CC(=O)ONC[SiH3],C[C]=O + [O]NC[SiH3],2.965
fluoromethyl,CC(=O)ONCCF,C[C]=O + [O]NCCF,2.966
methoxymethyl,COCCNOC(C)=O,COCCN[O] + C[C]=O,2.971
dimethylamino,CC(=O)ONCN(C)C,C[C]=O + CN(C)CN[O],2.974
benzyl,CC(=O)ONCCc1ccccc1,C[C]=O + [O]NCCc1ccccc1,2.976
difluoromethyl,CC(=O)ONCC(F)F,C[C]=O + [O]NCC(F)F,2.976
methoxycarbonyl,COC(=O)CNOC(C)=O,COC(=O)CN[O] + C[C]=O,2.978
acetyl,CC(=O)CNOC(C)=O,CC(=O)CN[O] + C[C]=O,2.985
2-hydroxyethyl,CC(=O)ONCCCO,C[C]=O + [O]NCCCO,2.993
oxiranyl,CC(=O)ONCC1CO1,C[C]=O + [O]NCC1CO1,2.993
methyl,CCNOC(C)=O,CCN[O] + C[C]=O,2.994
allyl,C=CCCNOC(C)=O,C=CCCN[O] + C[C]=O,2.999
cyclobutyl,CC(=O)ONCC1CCC1,C[C]=O + [O]NCC1CCC1,3.002
isopropenyl,C=C(C)CNOC(C)=O,C=C(C)CN[O] + C[C]=O,3.014
methylsulfonyl,CC(=O)ONCS(C)(=O)=O,C[C]=O + CS(=O)(=O)CN[O],3.016
carboxymethyl,CC(=O)ONCCC(=O)O,C[C]=O + [O]NCCC(=O)O,3.019
propynyl,CC#CCNOC(C)=O,CC#CCN[O] + C[C]=O,3.020
mercapto,CC(=O)ONCS,C[C]=O + [O]NCS,3.021
vinyl,C=CCNOC(C)=O,C=CCN[O] + C[C]=O,3.025
4-methylphenyl,CC(=O)ONCc1ccc(C)cc1,C[C]=O + Cc1ccc(CN[O])cc1,3.027
cyanomethyl,CC(=O)ONCCC#N,C[C]=O + N#CCCN[O],3.028
hydroxymethyl,CC(=O)ONCCO,C[C]=O + [O]NCCO,3.029
4-methoxyphenyl,COc1ccc(CNOC(C)=O)cc1,COc1ccc(CN[O])cc1 + C[C]=O,3.029
ethynyl,C#CCNOC(C)=O,C#CCN[O] + C[C]=O,3.031
4-pyridyl,CC(=O)ONCc1ccncc1,C[C]=O + [O]NCc1ccncc1,3.033
2-thienyl,CC(=O)ONCc1cccs1,C[C]=O + [O]NCc1cccs1,3.037
methylthio,CSCNOC(C)=O,CSCN[O] + C[C]=O,3.039
4-(trifluoromethyl)phenyl,CC(=O)ONCc1ccc(C(F)(F)F)cc1,C[C]=O + [O]NCc1ccc(C(F)(F)F)cc1,3.045
4-nitrophenyl,CC(=O)ONCc1ccc([N+](=O)[O-])cc1,C[C]=O + [O]NCc1ccc([N+](=O)[O-])cc1,3.046
trifluoromethyl,CC(=O)ONCC(F)(F)F,C[C]=O + [O]NCC(F)(F)F,3.056
2-furyl,CC(=O)ONCc1ccco1,C[C]=O + [O]NCc1ccco1,3.067
cyano,CC(=O)ONCC#N,C[C]=O + N#CCN[O],3.107
acetoxy,CC(=O)OCNOC(C)=O,CC(=O)OCN[O] + C[C]=O,3.120
bromo,CC(=O)ONCBr,C[C]=O + [O]NCBr,3.124
trifluoromethoxy,CC(=O)ONCOC(F)(F)F,C[C]=O + [O]NCOC(F)(F)F,3.131
chloro,CC(=O)ONCCl,C[C]=O + [O]NCCl,3.134
nitro,CC(=O)ONC[N+](=O)[O-],C[C]=O + [O]NC[N+](=O)[O-],3.170

substituent,molecule,product,bond dissociation enthalpy (eV)
cyano,N#CCC(C=O)Oc1ccccc1,[CH2]C#N + O=C[CH]Oc1ccccc1,2.908
tert-butyl,CC(C)(C)CC(C=O)Oc1ccccc1,[CH2]C(C)(C)C + O=C[CH]Oc1ccccc1,3.287
methyl,CCC(C=O)Oc1ccccc1,[CH2]C + O=C[CH]Oc1ccccc1,3.306
ethyl,CCCC(C=O)Oc1ccccc1,[CH2]CC + O=C[CH]Oc1ccccc1,3.323
isopropyl,CC(C)CC(C=O)Oc1ccccc1,[CH2]C(C)C + O=C[CH]Oc1ccccc1,3.332
H,CC(C=O)Oc1ccccc1,[CH3] + O=C[CH]Oc1ccccc1,3.339

Oxidation of the sulfur atom with hydrogen peroxide with OO

substituent,molecule,product,reaction enthalpy (eV)
mercapto,O=[N+]([O-])CSCS,O=[N+]([O-])CS(=O)CS + O,-2.096
carbamoyl,NC(=O)CSC[N+](=O)[O-],NC(=O)CS(=O)C[N+](=O)[O-] + O,-2.092
methyl,CCSC[N+](=O)[O-],CCS(=O)C[N+](=O)[O-] + O,-2.072
ethyl,CCCSC[N+](=O)[O-],CCCS(=O)C[N+](=O)[O-] + O,-2.061
phenyl,O=[N+]([O-])CSCc1ccccc1,O=[N+]([O-])CS(=O)Cc1ccccc1 + O,-2.059
H,CSC[N+](=O)[O-],CS(=O)C[N+](=O)[O-] + O,-2.058
hydroxymethyl,O=[N+]([O-])CSCCO,O=[N+]([O-])CS(=O)CCO + O,-2.056
aminomethyl,NCCSC[N+](=O)[O-],NCCS(=O)C[N+](=O)[O-] + O,-2.056
ethynyl,C#CCSC[N+](=O)[O-],C#CCS(=O)C[N+](=O)[O-] + O,-2.049
acetyl,CC(=O)CSC[N+](=O)[O-],CC(=O)CS(=O)C[N+](=O)[O-] + O,-2.048
hydroxy,O=[N+]([O-])CSCO,O=[N+]([O-])CS(=O)CO + O,-2.048
benzyl,O=[N+]([O-])CSCCc1ccccc1,O=[N+]([O-])CS(=O)CCc1ccccc1 + O,-2.043
amino,NCSC[N+](=O)[O-],NCS(=O)C[N+](=O)[O-] + O,-2.042
cyclopropyl,O=[N+]([O-])CSCC1CC1,O=[N+]([O-])CS(=O)CC1CC1 + O,-2.041
tert-butyl,CC(C)(C)CSC[N+](=O)[O-],CC(C)(C)CS(=O)C[N+](=O)[O-] + O,-2.038
isopropyl,CC(C)CSC[N+](=O)[O-],CC(C)CS(=O)C[N+](=O)[O-] + O,-2.032
methoxycarbonyl,COC(=O)CSC[N+](=O)[O-],COC(=O)CS(=O)C[N+](=O)[O-] + O,-2.025
vinyl,C=CCSC[N+](=O)[O-],C=CCS(=O)C[N+](=O)[O-] + O,-2.016
carboxy,O=C(O)CSC[N+](=O)[O-],O=C(O)CS(=O)C[N+](=O)[O-] + O,-2.008
formyl,O=CCSC[N+](=O)[O-],O=CCS(=O)C[N+](=O)[O-] + O,-1.997
acetamido,CC(=O)NCSC[N+](=O)[O-],CC(=O)NCS(=O)C[N+](=O)[O-] + O,-1.992
cyano,N#CCSC[N+](=O)[O-],N#CCS(=O)C[N+](=O)[O-] + O,-1.991
dimethylamino,CN(C)CSC[N+](=O)[O-],CN(C)CS(=O)C[N+](=O)[O-] + O,-1.989
bromo,O=[N+]([O-])CSCBr,O=[N+]([O-])CS(=O)CBr + O,-1.977
chloro,O=[N+]([O-])CSCCl,O=[N+]([O-])CS(=O)CCl + O,-1.967
methylsulfonyl,CS(=O)(=O)CSC[N+](=O)[O-],CS(=O)(=O)CS(=O)C[N+](=O)[O-] + O,-1.962
methoxy,COCSC[N+](=O)[O-],COCS(=O)C[N+](=O)[O-] + O,-1.941
phenoxy,O=[N+]([O-])CSCOc1ccccc1,O=[N+]([O-])CS(=O)COc1ccccc1 + O,-1.936
methylsulfinyl,CS(=O)CSC[N+](=O)[O-],CS(=O)CS(=O)C[N+](=O)[O-] + O,-1.921
acetoxy,CC(=O)OCSC[N+](=O)[O-],CC(=O)OCS(=O)C[N+](=O)[O-] + O,-1.897
trifluoromethyl,O=[N+]([O-])CSCC(F)(F)F,O=[N+]([O-])CS(=O)CC(F)(F)F + O,-1.891
nitro,O=[N+]([O-])CSC[N+](=O)[O-],O=[N+]([O-])CS(=O)C[N+](=O)[O-] + O,-1.863
fluoro,O=[N+]([O-])CSCF,O=[N+]([O-])CS(=O)CF + O,-1.853